Bond dissociation enthalpies (computed, isolated molecules, 298.15 K, machine-learned potential, ±0.6 kcal/mol):

CS(=O)(=O)CNC(=O)NCC(N)=O

bond: radicals formed | bond dissociation enthalpy (kcal/mol)
- C-S: C[S](=O)=O + [CH2]NC(=O)NCC(N)=O | 66.5
- C-S: [CH3] (methyl radical) + NC(=O)CNC(=O)NC[S](=O)=O | 71.3
- C-C: [CH2]NC(=O)NCS(C)(=O)=O + N[C]=O | 82.7
- C-H: CS(=O)(=O)CNC(=O)N[CH]C(N)=O + [H] (hydrogen atom) | 84.6
- C-N: CS(=O)(=O)CNC([NH])=O + [CH2]C(N)=O | 90.4
- C-H: CS(=O)(=O)[CH]NC(=O)NCC(N)=O + [H] (hydrogen atom) | 93.0
- C-N: [CH2]S(C)(=O)=O + [NH]C(=O)NCC(N)=O | 95.0
- C-N: CS(=O)(=O)CN[C]=O + [NH]CC(N)=O | 95.9
- C-N: CS(=O)(=O)C[NH] + NC(=O)CN[C]=O | 97.1
- C-N: CS(=O)(=O)CNC(=O)NC[C]=O + [NH2] (amino radical) | 100.9
- C-H: [CH2]S(=O)(=O)CNC(=O)NCC(N)=O + [H] (hydrogen atom) | 104.3
- N-H: CS(=O)(=O)CNC(=O)[N]CC(N)=O + [H] (hydrogen atom) | 104.6
- N-H: CS(=O)(=O)C[N]C(=O)NCC(N)=O + [H] (hydrogen atom) | 106.2
- N-H: CS(=O)(=O)CNC(=O)NCC([NH])=O + [H] (hydrogen atom) | 113.3

CS(=O)(=O)CNC(=O)NCCO

- C-S: C[S](=O)=O + [CH2]NC(=O)NCCO | 69.4
- C-S: [CH3] (methyl radical) + O=C(NCCO)NC[S](=O)=O | 71.4
- C-C: [CH2]NC(=O)NCS(C)(=O)=O + [CH2]O | 85.3
- C-H: CS(=O)(=O)CNC(=O)N[CH]CO + [H] (hydrogen atom) | 95.0
- C-H: CS(=O)(=O)CNC(=O)NC[CH]O + [H] (hydrogen atom) | 95.0
- C-N: CS(=O)(=O)CNC([NH])=O + [CH2]CO | 97.1
- C-N: [CH2]S(C)(=O)=O + [NH]C(=O)NCCO | 98.1
- C-O: [CH2]CNC(=O)NCS(C)(=O)=O + [OH] (hydroxyl radical) | 98.8
- C-H: CS(=O)(=O)[CH]NC(=O)NCCO + [H] (hydrogen atom) | 98.8
- C-N: CS(=O)(=O)CN[C]=O + [NH]CCO | 99.4
- C-N: CS(=O)(=O)C[NH] + O=[C]NCCO | 99.5
- C-H: [CH2]S(=O)(=O)CNC(=O)NCCO + [H] (hydrogen atom) | 104.4
- N-H: CS(=O)(=O)CNC(=O)[N]CCO + [H] (hydrogen atom) | 105.5
- N-H: CS(=O)(=O)C[N]C(=O)NCCO + [H] (hydrogen atom) | 107.3
- O-H: CS(=O)(=O)CNC(=O)NCC[O] + [H] (hydrogen atom) | 108.0